**Acidities, calculated (gas phase, 298.15 K, from a machine-learned potential, ±0.5 kcal/mol)**

CC(=O)c1cncc(C(N)=O)c1

ion formed	atom	deprotonation enthalpy (kcal/mol)
CC(=O)c1cncc(C([NH-])=O)c1	N	344.0
[CH2-]C(=O)c1cncc(C(N)=O)c1	C	351.3

CC(=O)NC1CCC(=O)C(O)C1

ion formed	atom	deprotonation enthalpy (kcal/mol)
CC(=O)[N-]C1CCC(=O)C(O)C1	N	347.9
CC(=O)NC1C[CH-]C(=O)C(O)C1	C	352.4
CC(=O)NC1CCC(=O)[C-](O)C1	C	353.5
CC(=O)NC1CCC(=O)C([O-])C1	O	355.1
[CH2-]C(=O)NC1CCC(=O)C(O)C1	C	368.2